Conformers (computed, gas phase, atoms numbered as in the SMILES, hydrogens last, ±0.1 kcal/mol)

CC(C)(CC(=O)O)Cc1ccccc1

conformer	shape	energy above the lowest (kcal/mol)
1	C1-C2-C4-C5 171°; C2-C4-C5-O6 73°; C4-C5-O7-H23 179°; C1-C2-C8-C9 58°; C2-C8-C9-C10 91°	0.00
2	C1-C2-C4-C5 178°; C2-C4-C5-O6 11°; C4-C5-O7-H23 -179°; C1-C2-C8-C9 66°; C2-C8-C9-C10 -88°	0.19
3	C1-C2-C4-C5 62°; C2-C4-C5-O6 -6°; C4-C5-O7-H23 179°; C1-C2-C8-C9 61°; C2-C8-C9-C10 92°	1.26
4	C1-C2-C4-C5 -65°; C2-C4-C5-O6 76°; C4-C5-O7-H23 179°; C1-C2-C8-C9 -63°; C2-C8-C9-C10 87°	1.29

CC(C)(CC(=O)O)S(C)(=O)=O

conformer	shape	energy above the lowest (kcal/mol)
1	C1-C2-C4-C5 -63°; C2-C4-C5-O6 0°; C4-C5-O7-H20 -180°; C1-C2-S8-C9 62°	0.00
2	C1-C2-C4-C5 63°; C2-C4-C5-O6 3°; C4-C5-O7-H20 -180°; C1-C2-S8-C9 -175°	0.62
3	C1-C2-C4-C5 -72°; C2-C4-C5-O6 70°; C4-C5-O7-H20 -180°; C1-C2-S8-C9 58°	0.82
4	C1-C2-C4-C5 62°; C2-C4-C5-O6 -17°; C4-C5-O7-H20 179°; C1-C2-S8-C9 -34°	0.94
5	C1-C2-C4-C5 71°; C2-C4-C5-O6 110°; C4-C5-O7-H20 177°; C1-C2-S8-C9 -172°	1.11

CC(C)(CC(F)(F)F)C(F)(F)F

conformer	shape	energy above the lowest (kcal/mol)
1	C1-C2-C4-C5 62°; C2-C4-C5-F6 180°; C1-C2-C9-F10 -179°	0.00
2	C1-C2-C4-C5 66°; C2-C4-C5-F6 -48°; C1-C2-C9-F10 -175°	1.84